Bond dissociation enthalpies of COc1cc2cccc(SC)c2[nH]1, calculated (isolated molecules, 298.15 K, ±2 kJ/mol)

bond,radicals formed,bond dissociation enthalpy (kJ/mol)
C-O,[CH3] (methyl radical) + CSc1cccc2cc([O])[nH]c12,205
C-S,COc1cc2cccc([S])c2[nH]1 + [CH3] (methyl radical),264
N-H,COC1=Cc2cccc(SC)c2[N]1 + [H] (hydrogen atom),357
C-S,COc1cc2ccc[c]c2[nH]1 + C[S],372
C-H,[CH2]Sc1cccc2cc(OC)[nH]c12 + [H] (hydrogen atom),395
C-H,[CH2]Oc1cc2cccc(SC)c2[nH]1 + [H] (hydrogen atom),415
C-O,C[O] (methoxy radical) + CSc1cccc2c[c][nH]c12,456
C-H,COc1cc2c[c]cc(SC)c2[nH]1 + [H] (hydrogen atom),472
C-H,COc1cc2[c]ccc(SC)c2[nH]1 + [H] (hydrogen atom),473
C-H,COc1cc2cc[c]c(SC)c2[nH]1 + [H] (hydrogen atom),476
C-H,COc1[c]c2cccc(SC)c2[nH]1 + [H] (hydrogen atom),504